Isomers of C6H8BrNO3 (computed, gas phase, 298.15 K, ±0.9 kJ/mol)

isomer                   relative enthalpy (kJ/mol)
CC(=O)N/C(O)=C/C(=O)CBr  8
CC(=O)N/C(O)=C\C(=O)CBr  0